Relaxed molecules, computed positions (pm). Atoms in the order of the SMILES, hydrogens last

**C[Si](C)(C)C[C@@H](O)[C@@H](O)[C@@H]1CO1**

30
C[Si](C)(C)C[C@@H](O)[C@@H](O)[C@@H]1CO1
C 126.4 -153.9 -223.2
Si 22.1 -1.3 -196.6
C -106.4 12.3 -331.8
C 129.0 151.5 -197.5
C -69.9 -16.1 -32.4
C 12.5 -75.1 80.4
O 129.9 3.3 95.6
C -62.0 -83.3 213.3
O 31.2 -130.8 308.8
C -121.0 48.1 258.7
C -42.0 147.6 329.9
O -132.5 61.2 401.2
H 203.1 -162.3 -146.2
H 176.6 -149.7 -320.0
H 66.1 -244.8 -221.2
H -171.0 98.9 -315.9
H -59.3 24.0 -429.5
H -170.0 -76.3 -335.7
H 203.9 145.8 -118.7
H 68.9 241.0 -180.4
H 179.7 163.4 -293.4
H -158.7 -78.4 -47.6
H -105.3 83.5 -4.3
H 40.8 -177.9 54.6
H 173.9 -30.2 174.3
H -144.0 -155.3 202.1
H -3.8 -106.2 395.3
H -208.9 81.1 204.9
H -72.2 251.4 327.0
H 62.7 128.2 348.5

Bonds of each atom but hydrogen, with their lengths:
C1: Si2 186.7, H13 109.0, H14 109.1, H15 109.1
Si2: C1 186.7, C3 187.0, C4 186.5, C5 188.8
C3: Si2 187.0, H16 109.2, H17 109.1, H18 109.1
C4: Si2 186.5, H19 108.9, H20 109.2, H21 109.1
C5: Si2 188.8, C6 151.6, H22 109.5, H23 109.4
C6: C5 151.6, O7 142.0, C8 152.6, H24 109.7
O7: C6 142.0, H25 96.2
C8: C6 152.6, O9 141.6, C10 151.0, H26 109.7
O9: C8 141.6, H27 96.5
C10: C8 151.0, C11 145.6, O12 143.6, H28 108.2
C11: C10 145.6, O12 144.0, H29 108.1, H30 108.1
O12: C10 143.6, C11 144.0

C6 [C@@H]: H24, O7, C8 clockwise seen from C5
C8 [C@@H]: H26, O9, C10 clockwise seen from C6

**Cc1ccc(CC=S)cc1**

20
Cc1ccc(CC=S)cc1
C 318.7 72.0 39.2
C 175.5 39.1 8.1
C 87.5 137.1 -37.1
C -45.9 107.3 -62.5
C -94.7 -21.7 -43.7
C -240.3 -54.9 -66.8
C -312.8 -60.2 64.3
S -389.9 -188.8 124.2
C -7.1 -120.1 1.6
C 126.1 -90.1 26.6
H 383.4 -13.9 22.1
H 354.3 154.5 -22.2
H 329.8 101.3 143.7
H 123.8 237.8 -53.2
H -112.3 184.9 -98.5
H -285.8 23.2 -128.3
H -251.5 -150.3 -118.1
H -308.4 31.8 122.5
H -43.6 -220.9 17.0
H 192.9 -168.2 61.0

Bonds of each atom but hydrogen, with their lengths:
C1: C2 150.2, H11 108.9, H12 108.8, H13 109.1
C2: C1 150.2, C3 139.3, C10 139.6
C3: C2 139.3, C4 139.0, H14 108.2
C4: C3 139.0, C5 139.2, H15 108.3
C5: C4 139.2, C6 151.1, C9 139.3
C6: C5 151.1, C7 149.9, H16 109.3, H17 108.9
C7: C6 149.9, S8 161.5, H18 109.0
S8: C7 161.5
C9: C5 139.3, C10 138.8, H19 108.3
C10: C2 139.6, C9 138.8, H20 108.4

Double bond: C7=S8
Aromatic bonds: C2:C3, C2:C10, C3:C4, C4:C5, C5:C9, C9:C10

**C#CNC(=O)NOC**

14
C#CNC(=O)NOC
C 322.0 54.5 -158.5
C 218.6 33.2 -100.9
N 102.5 11.4 -35.9
C 19.0 -92.5 -70.4
O 38.4 -171.3 -159.3
N -99.6 -95.4 4.2
O -93.4 -27.1 127.4
C -199.1 68.4 131.4
H 413.1 72.3 -209.7
H 82.7 59.9 49.9
H -129.6 -190.8 19.7
H -190.3 138.6 48.5
H -188.1 120.2 226.3
H -295.8 18.6 127.3

Bonds of each atom but hydrogen, with their lengths:
C1: C2 120.3, H9 106.0
C2: C1 120.3, N3 134.8
N3: C2 134.8, C4 137.7, H10 100.5
C4: N3 137.7, O5 120.4, N6 140.1
O5: C4 120.4
N6: C4 140.1, O7 141.0, H11 101.2
O7: N6 141.0, C8 142.5
C8: O7 142.5, H12 109.0, H13 108.7, H14 108.8

Double bond: C4=O5
Triple bond: C1#C2

**N[C@@H](CO)Cc1ccccc1**

24
N[C@@H](CO)Cc1ccccc1
N 146.5 -112.2 88.9
C 102.0 -120.0 -50.5
C 130.6 -261.8 -98.3
O 69.4 -357.6 -14.7
C -47.2 -87.5 -58.0
C -77.3 52.8 -12.9
C -51.1 161.2 -97.0
C -73.9 291.4 -54.7
C -123.5 315.7 73.1
C -150.2 208.8 157.6
C -127.4 78.4 114.8
H 113.3 -26.8 132.0
H 247.5 -110.4 93.8
H 155.9 -50.2 -115.8
H 91.6 -276.4 -199.0
H 239.1 -277.2 -101.6
H 82.3 -324.1 74.9
H -79.7 -101.0 -161.3
H -101.6 -159.5 3.2
H -13.0 142.9 -196.8
H -53.6 374.0 -121.4
H -141.4 417.1 106.0
H -189.2 226.7 256.9
H -149.1 -4.7 180.7

Bonds of each atom but hydrogen, with their lengths:
N1: C2 146.5, H12 101.3, H13 101.1
C2: N1 146.5, C3 152.3, C5 152.9, H14 109.7
C3: C2 152.3, O4 141.1, H15 109.0, H16 109.6
O4: C3 141.1, H17 96.5
C5: C2 152.9, C6 150.4, H18 109.1, H19 109.0
C6: C5 150.4, C7 139.7, C11 139.5
C7: C6 139.7, C8 138.8, H20 108.4
C8: C7 138.8, C9 139.2, H21 108.1
C9: C8 139.2, C10 138.9, H22 108.1
C10: C9 138.9, C11 139.1, H23 108.2
C11: C6 139.5, C10 139.1, H24 108.3

Aromatic bonds: C6:C7, C6:C11, C7:C8, C8:C9, C9:C10, C10:C11

C2 [C@@H]: H14, C3, C5 clockwise seen from N1

**C=Cc1cc(CCl)no1**

15
C=Cc1cc(CCl)no1
C 305.9 22.8 -92.6
C 178.5 4.8 -128.6
C 67.3 6.0 -35.7
C -66.6 -9.8 -53.8
C -119.7 1.4 77.3
C -261.0 -5.5 122.3
Cl -334.7 -161.9 77.3
N -25.9 21.8 166.2
O 93.4 25.3 95.1
H 384.6 20.5 -166.2
H 333.0 39.7 10.6
H 151.9 -12.1 -232.0
H -119.1 -28.0 -145.7
H -266.0 3.9 230.3
H -321.4 71.6 75.5

Bonds of each atom but hydrogen, with their lengths:
C1: C2 133.6, H10 107.8, H11 108.0
C2: C1 133.6, C3 144.9, H12 108.1
C3: C2 144.9, C4 136.0, O9 134.8
C4: C3 136.0, C5 141.9, H13 107.4
C5: C4 141.9, C6 148.5, N8 130.8
C6: C5 148.5, Cl7 178.7, H14 108.5, H15 108.5
Cl7: C6 178.7
N8: C5 130.8, O9 138.9
O9: C3 134.8, N8 138.9

Double bond: C1=C2
Aromatic bonds: C3:C4, C3:O9, C4:C5, C5:N8, N8:O9

**FC(F)/C=C\CS**

13
FC(F)/C=C\CS
F 60.5 -184.4 43.9
C -25.3 -111.0 121.1
F -101.0 -199.2 191.0
C -113.4 -25.9 35.6
C -68.1 74.8 -39.1
C 75.1 115.5 -50.2
S 143.3 72.6 -213.4
H 35.6 -55.8 192.6
H -218.3 -52.1 36.3
H -138.0 129.6 -100.9
H 137.4 71.6 27.1
H 84.6 223.8 -44.4
H 127.7 -59.6 -199.6

Bonds of each atom but hydrogen, with their lengths:
F1: C2 136.8
C2: F1 136.8, F3 135.6, C4 149.4, H8 108.9
F3: C2 135.6
C4: C2 149.4, C5 133.3, H9 108.1
C5: C4 133.3, C6 149.3, H10 108.2
C6: C5 149.3, S7 182.0, H11 108.6, H12 108.9
S7: C6 182.0, H13 133.8

Double bond: C4=C5

C4=C5 Z: C2 and C6 on the same side